**Length of the N:N bond by substituent, calculated (gas phase)**

substituent: molecule, length of the N:N bond (Å)
vinyl: C=Cc1cc(C#N)[nH]n1, 1.334
methylthio: CSc1cc(C#N)[nH]n1, 1.342
mercapto: N#Cc1cc(S)n[nH]1, 1.340
ethyl: CCc1cc(C#N)[nH]n1, 1.337
cyclopropyl: N#Cc1cc(C2CC2)n[nH]1, 1.337
trifluoromethyl: N#Cc1cc(C(F)(F)F)n[nH]1, 1.328
amino: N#Cc1cc(N)n[nH]1, 1.345
aminomethyl: N#Cc1cc(CN)n[nH]1, 1.337